Computed enthalpies of homolysis (gas phase, 298.15 K, from a machine-learned potential, ±1.9 kJ/mol)

**cyclopropyloxirane, C1CC1C1CO1**

| bond | radicals formed | enthalpy of homolysis (kJ/mol) |
| --- | --- | --- |
| C-H | [CH]1CC1C1CO1 + hydrogen atom, [H] | 457 |
| C-H | C1C[C]1C1CO1 + hydrogen atom, [H] | 444 |
| C-C | [CH]1CC1 + [CH]1CO1 | 442 |
| C-H | [CH]1OC1C1CC1 + hydrogen atom, [H] | 436 |
| C-H | C1O[C]1C1CC1 + hydrogen atom, [H] | 425 |

**C1OC1C1CC1C1CO1**

| bond | radicals formed | enthalpy of homolysis (kJ/mol) |
| --- | --- | --- |
| C-H | [CH]1C(C2CO2)C1C1CO1 + hydrogen atom, [H] | 460 |
| C-H | C1OC1[C]1CC1C1CO1 + hydrogen atom, [H] | 449 |
| C-C | [CH]1CO1 + [CH]1CC1C1CO1 | 445 |
| C-H | [CH]1OC1C1CC1C1CO1 + hydrogen atom, [H] | 435 |
| C-H | C1O[C]1C1CC1C1CO1 + hydrogen atom, [H] | 425 |

**C=C(C)C1CC1Br**

| bond | radicals formed | enthalpy of homolysis (kJ/mol) |
| --- | --- | --- |
| C-H | [CH]=C(C)C1CC1Br + hydrogen atom, [H] | 469 |
| C-H | C=C(C)C1[CH]C1Br + hydrogen atom, [H] | 450 |
| C-C | C=[C]C + BrC1[CH]C1 | 448 |
| C-H | C=C(C)C1C[C]1Br + hydrogen atom, [H] | 441 |
| C-C | C=[C]C1CC1Br + methyl radical, [CH3] | 414 |
| C-H | C=C(C)[C]1CC1Br + hydrogen atom, [H] | 398 |
| C-H | [CH2]C(=C)C1CC1Br + hydrogen atom, [H] | 374 |
| C-Br | C=C(C)C1[CH]C1 + bromine atom, [Br] | 326 |

**C=C(C)C1CC1N(C)C**

| bond | radicals formed | enthalpy of homolysis (kJ/mol) |
| --- | --- | --- |
| C-H | [CH]=C(C)C1CC1N(C)C + hydrogen atom, [H] | 470 |
| C-H | C=C(C)C1[CH]C1N(C)C + hydrogen atom, [H] | 457 |
| C-C | C=[C]C + CN(C)C1[CH]C1 | 456 |
| C-H | C=C(C)C1C[C]1N(C)C + hydrogen atom, [H] | 413 |
| C-C | C=[C]C1CC1N(C)C + methyl radical, [CH3] | 411 |
| C-H | C=C(C)[C]1CC1N(C)C + hydrogen atom, [H] | 408 |
| C-H | [CH2]N(C)C1CC1C(=C)C + hydrogen atom, [H] | 389 |
| C-N | C=C(C)C1[CH]C1 + C[N]C | 379 |
| C-H | [CH2]C(=C)C1CC1N(C)C + hydrogen atom, [H] | 374 |
| C-N | C=C(C)C1CC1[N]C + methyl radical, [CH3] | 318 |

**C=C(C)C1CC1SC**

| bond | radicals formed | enthalpy of homolysis (kJ/mol) |
| --- | --- | --- |
| C-H | [CH]=C(C)C1CC1SC + hydrogen atom, [H] | 469 |
| C-H | C=C(C)C1[CH]C1SC + hydrogen atom, [H] | 454 |
| C-C | C=[C]C + CSC1[CH]C1 | 453 |
| C-H | C=C(C)C1C[C]1SC + hydrogen atom, [H] | 416 |
| C-C | C=[C]C1CC1SC + methyl radical, [CH3] | 413 |
| C-H | C=C(C)[C]1CC1SC + hydrogen atom, [H] | 403 |
| C-H | [CH2]SC1CC1C(=C)C + hydrogen atom, [H] | 394 |
| C-H | [CH2]C(=C)C1CC1SC + hydrogen atom, [H] | 375 |
| C-S | C=C(C)C1[CH]C1 + C[S] | 347 |
| C-S | C=C(C)C1CC1[S] + methyl radical, [CH3] | 293 |

**C=CC1CC1B(O)O**

| bond | radicals formed | enthalpy of homolysis (kJ/mol) |
| --- | --- | --- |
| B-O | C=CC1CC1[B]O + hydroxyl radical, [OH] | 621 |
| O-H | C=CC1CC1B([O])O + hydrogen atom, [H] | 483 |
| C-B | C=CC1[CH]C1 + O[B]O | 478 |
| C-H | [CH]=CC1CC1B(O)O + hydrogen atom, [H] | 473 |
| C-C | vinyl radical, [CH]=C + OB(O)C1[CH]C1 | 462 |
| C-H | C=[C]C1CC1B(O)O + hydrogen atom, [H] | 452 |
| C-H | C=CC1[CH]C1B(O)O + hydrogen atom, [H] | 451 |
| C-H | C=CC1C[C]1B(O)O + hydrogen atom, [H] | 431 |
| C-H | C=C[C]1CC1B(O)O + hydrogen atom, [H] | 400 |